Isomers, calculated (isolated molecules, 298.15 K)

**C12H20N3O4PS2 (±1.3 kJ/mol)**

isomer	relative enthalpy (kJ/mol)
CN(C)c1cncc(S(=O)(=O)[C@](S)(C=O)[P@](C)CCCO)n1	0.0
CN(C)c1cncc(S(=O)(=O)[C@](S)(C=O)[P@@](C)CCCO)n1	3.7

**C14H14ClOP (±3 kJ/mol)**

isomer	relative enthalpy (kJ/mol)
CP(C)(=O)c1cccc(-c2ccc(Cl)cc2)c1	0.0
COc1ccc([P@H]Cc2ccc(Cl)cc2)cc1	216.0
COc1ccc(C[P@H]c2ccc(Cl)cc2)cc1	218.1

**C11H14F4NOP (±3 kJ/mol)**

isomer	relative enthalpy (kJ/mol)
Cc1cc(OC(F)(F)F)c(N)c(CP(C)C)c1F	0.0
CP(C)n1cc2c(c1F)CCC[C@H]2OC(F)(F)F	25.2

**C11H15N2P (±1 kJ/mol)**

isomer	relative enthalpy (kJ/mol)
CP(C)/C=C/C=N/c1ccc(N)cc1	0.0
CP(C)/C=C\C=N\c1ccc(N)cc1	5.0
CP(C)/C=C/C=N\c1ccc(N)cc1	11.5
CP(C)/C=C\C=N/c1ccc(N)cc1	20.0

**C4H6O4S (±0.8 kJ/mol)**

isomer	relative enthalpy (kJ/mol)
CS(=O)(=O)/C=C/C(=O)O	0.0
CS(=O)(=O)/C=C\C(=O)O	17.2

**C3H7NO2S (±0.7 kJ/mol)**

isomer	relative enthalpy (kJ/mol)
C/N=C/S(C)(=O)=O	0.0
C/N=C\S(C)(=O)=O	19.8